Computed proton affinities (isolated molecules, 298.15 K, machine-learned potential, ±0.02 eV)

**CC(=O)NCCC(C)C**

ion formed: atom; proton affinity (eV)
CC(=[OH+])NCCC(C)C: O; 9.371

**CC(=O)NCCC(C)F**

CC(=[OH+])NCCC(C)F: O; 9.501

**CC(=O)NCCC(C)N**

CC(=O)NCCC(C)[NH3+]: N; 10.316
CC(=[OH+])NCCC(C)N: O; 9.786

**CC(=O)NCCC(C)O**

CC(=[OH+])NCCC(C)O: O; 9.683